Heats of reaction, computed (isolated molecules, 298.15 K, machine-learned potential, ±0.7 kcal/mol):

reaction: type, reaction enthalpy (kcal/mol), Gibbs energy of reaction (kcal/mol)
C=CCOC(=O)C(O)S ⇌ C=CCOC(=O)C(=O)S + [H][H] (hydrogen): loss of hydrogen from the alcohol, 15.4, 6.7
C=CCOC(=O)C(O)S + Br (hydrogen bromide) ⇌ O=C(OCCCBr)C(O)S: addition of hydrogen bromide to the C=C bond, -19.2, -7.7
C=CCOC(=O)C(O)S + O (water) ⇌ CC(O)COC(=O)C(O)S: addition of water to the C=C bond, -12.9, -1.9
C=CCOC(=O)C(O)S + C=CC=C (1,3-butadiene) ⇌ O=C(OCC1CC=CCC1)C(O)S: Diels-Alder reaction with 1,3-butadiene, -41.6, -26.5
C=CCOC(=O)C(O)S(C)(=O)=O + O (water) ⇌ C=CCO (allyl alcohol) + CS(=O)(=O)C(O)C(=O)O: hydrolysis of the C(=O)-O bond, 4.7, 3.4
C=CCOC(=O)C(O)S(C)(=O)=O + C=CC=C (1,3-butadiene) ⇌ CS(=O)(=O)C(O)C(=O)OCC1CC=CCC1: Diels-Alder reaction with 1,3-butadiene, -42.6, -27.1
C=CCOC(=O)C(O)S(C)(=O)=O + BrBr (bromine) ⇌ CS(=O)(=O)C(O)C(=O)OCC(Br)CBr: addition of bromine to the C=C bond, -29.9, -17.6
C=CCOC(=O)C(O)S(C)(=O)=O + Br (hydrogen bromide) ⇌ CS(=O)(=O)C(O)C(=O)OCCCBr: addition of hydrogen bromide to the C=C bond, -20.1, -8.6
C=CCOC(=O)C(O)SC + ClCl (chlorine) ⇌ C=CCOC(=O)C(O)(Cl)SC + Cl (hydrogen chloride): chlorination of a saturated carbon, -27.7, -27.0
C=CCOC(=O)C(O)SC + O (water) ⇌ CSC(O)C(=O)OCCCO: addition of water to the C=C bond, -8.8, 2.0
C=CCOC(=O)C(O)SC + Br (hydrogen bromide) ⇌ CSC(O)C(=O)OCCCBr: addition of hydrogen bromide to the C=C bond, -16.2, -5.3
C=CCOC(=O)C(O)SC + O (water) ⇌ CSC(O)C(=O)OCC(C)O: addition of water to the C=C bond, -15.4, -3.6
CC(=O)C(O)C(=O)OCC(=O)O + C (methane) ⇌ CCOC(=O)C(O)C(C)=O + O=CO (formic acid): exchange of groups with methane, 6.9, 4.0
CC(=O)C(O)C(=O)OCC(=O)O + O (water) ⇌ CC(O)(O)C(O)C(=O)OCC(=O)O: hydration of the carbonyl group, -7.1, 4.8
CC(=O)C(O)C(=O)OCC(=O)O + ClCl (chlorine) ⇌ O=C(O)COC(=O)C(O)C(=O)CCl + Cl (hydrogen chloride): chlorination of a saturated carbon, -23.4, -22.6
CC(=O)C(O)C(=O)OCC(=O)O + CN (methylamine) ⇌ CNC(=O)COC(=O)C(O)C(C)=O + O (water): condensation of the acid with methylamine, -9.2, -8.7
CC(=O)C(O)C(=O)OCC(N)=O ⇌ CC(=O)C(=O)C(=O)OCC(N)=O + [H][H] (hydrogen): loss of hydrogen from the alcohol, 27.4, 18.0
CC(=O)C(O)C(=O)OCC(N)=O + O (water) ⇌ CC(=O)C(O)C(=O)OCC(=O)O + N (ammonia): hydrolysis of the C(=O)-N bond, 3.2, 3.3
CC(=O)C(O)C(=O)OCC(N)=O + ClCl (chlorine) ⇌ CC(=O)C(O)C(=O)OC(Cl)C(N)=O + Cl (hydrogen chloride): chlorination of a saturated carbon, -24.9, -24.1
CC(=O)C(O)C(=O)OCC(N)=O + O (water) ⇌ CC(=O)C(O)C(=O)O + NC(=O)CO: hydrolysis of the C(=O)-O bond, 1.5, -0.7
CC(=O)C(O)C(=O)OCC=O + C#N (hydrogen cyanide) ⇌ CC(O)(C#N)C(O)C(=O)OCC=O: addition of hydrogen cyanide to the carbonyl group, -11.1, 0.7
CC(=O)C(O)C(=O)OCC=O + CN (methylamine) ⇌ CN=CCOC(=O)C(O)C(C)=O + O (water): imine formation with methylamine, -5.5, -4.0
CC(=O)C(O)C(=O)OCC=O + C#N (hydrogen cyanide) ⇌ CC(=O)C(O)C(=O)OCC(O)C#N: addition of hydrogen cyanide to the carbonyl group, -12.3, -1.5
CC(=O)C(O)C(=O)OCC=O + O (water) ⇌ CC(=O)C(O)C(=O)O + O=CCO: hydrolysis of the C(=O)-O bond, -0.3, -1.9
CC(=O)C(O)C(=O)OCN(C)C + CN (methylamine) ⇌ CN=C(C)C(O)C(=O)OCN(C)C + O (water): imine formation with methylamine, 0.0, 1.0
CC(=O)C(O)C(=O)OCN(C)C + O (water) ⇌ CN(C)COC(=O)C(O)C(C)(O)O: hydration of the carbonyl group, -7.3, 4.8
CC(=O)C(O)C(=O)OCN(C)C + [H][H] (hydrogen) ⇌ CC(O)C(O)C(=O)OCN(C)C: hydrogenation of the C=O bond, -18.1, -8.8
CC(=O)C(O)C(=O)OCN(C)C + C (methane) ⇌ CC(=O)CO + CC(=O)OCN(C)C: exchange of groups with methane, 2.1, -1.6
CC(=O)C(O)C(=O)OCS(C)(=O)=O + CO (methanol) ⇌ COC(C)(O)C(O)C(=O)OCS(C)(=O)=O: addition of methanol to the carbonyl group, -10.9, 3.0
CC(=O)C(O)C(=O)OCS(C)(=O)=O ⇌ CC(=O)C(=O)C(=O)OCS(C)(=O)=O + [H][H] (hydrogen): loss of hydrogen from the alcohol, 28.7, 18.9
CC(=O)C(O)C(=O)OCS(C)(=O)=O + O (water) ⇌ CC(=O)C(O)C(=O)O + CS(=O)(=O)CO: hydrolysis of the C(=O)-O bond, -1.2, -3.3
CC(=O)C(O)C(=O)OCS(C)(=O)=O + O (water) ⇌ CC(O)(O)C(O)C(=O)OCS(C)(=O)=O: hydration of the carbonyl group, -7.8, 4.7